**Computed conformers (isolated molecules, atoms numbered as in the SMILES, hydrogens last, machine-learned potential, ±0.1 kcal/mol)**

COC(=O)c1nn(/C=N\c2nnns2)cc1[N+](=O)[O-]

conformer  shape                                                                                         relative energy (kcal/mol)
1          C1-O2-C3-O4 5°; O2-C3-C5-N6 -115°; N6-N7-C8-N9 170°; C8-N9-C10-N11 67°; C15-C16-N17-O18 12°   0.00
2          C1-O2-C3-O4 4°; O2-C3-C5-N6 -111°; N6-N7-C8-N9 -172°; C8-N9-C10-N11 -68°; C15-C16-N17-O18 8°  0.04
3          C1-O2-C3-O4 0°; O2-C3-C5-N6 61°; N6-N7-C8-N9 172°; C8-N9-C10-N11 67°; C15-C16-N17-O18 -162°   0.35
4          C1-O2-C3-O4 3°; O2-C3-C5-N6 -116°; N6-N7-C8-N9 10°; C8-N9-C10-N11 80°; C15-C16-N17-O18 -168°  1.08
5          C1-O2-C3-O4 1°; O2-C3-C5-N6 46°; N6-N7-C8-N9 -13°; C8-N9-C10-N11 -75°; C15-C16-N17-O18 20°    1.22

COC(=O)c1nn[nH]c1[C@@](O)(c1c[nH]cc1Br)C(C)C

conformer  shape                                                                                                                             relative energy (kcal/mol)
1          C1-O2-C3-O4 2°; O2-C3-C5-N6 18°; N8-C9-C10-O11 122°; C9-C10-O11-H25 58°; C9-C10-C12-C13 -144°; hydrogen bond O11-H···O4 1.85 Å    0.00
2          C1-O2-C3-O4 -1°; O2-C3-C5-N6 -3°; N8-C9-C10-O11 -148°; C9-C10-O11-H25 -42°; C9-C10-C12-C13 131°; hydrogen bond O11-H···O4 1.78 Å  0.33
3          C1-O2-C3-O4 0°; O2-C3-C5-N6 -5°; N8-C9-C10-O11 -3°; C9-C10-O11-H25 149°; C9-C10-C12-C13 107°                                      0.47
4          C1-O2-C3-O4 -1°; O2-C3-C5-N6 -4°; N8-C9-C10-O11 -138°; C9-C10-O11-H25 -54°; C9-C10-C12-C13 119°; hydrogen bond O11-H···O4 1.83 Å  1.17

COC(=O)c1nn[nH]c1S(N)(=O)=O

conformer  shape                                                                                                       relative energy (kcal/mol)
1          C1-O2-C3-O4 0°; O2-C3-C5-N6 -13°; N8-C9-S10-N11 -130°; C9-S10-N11-H18 72°; hydrogen bond N11-H···O4 2.06 Å  0.00
2          C1-O2-C3-O4 0°; O2-C3-C5-N6 11°; N8-C9-S10-N11 124°; C9-S10-N11-H18 -137°; hydrogen bond N11-H···O4 2.27 Å  1.99
3          C1-O2-C3-O4 5°; O2-C3-C5-N6 -167°; N8-C9-S10-N11 121°; C9-S10-N11-H18 -71°                                  3.31
4          C1-O2-C3-O4 3°; O2-C3-C5-N6 -169°; N8-C9-S10-N11 117°; C9-S10-N11-H18 -128°                                 4.91

COC(=O)c1nn[nH]c1[Si@@](C)(CCCCC1CCC1)CS(N)(=O)=O

conformer  shape                                                                                                                                 relative energy (kcal/mol)
1          C1-O2-C3-O4 0°; O2-C3-C5-N6 -5°; N8-C9-Si10-C11 122°; C9-Si10-C12-C13 177°; Si10-C12-C13-C14 175°; hydrogen bond N8-H···O23 1.89 Å    0.00
2          C1-O2-C3-O4 0°; O2-C3-C5-N6 -2°; N8-C9-Si10-C11 121°; C9-Si10-C12-C13 -180°; Si10-C12-C13-C14 -177°; hydrogen bond N8-H···O23 1.87 Å  0.74
3          C1-O2-C3-O4 1°; O2-C3-C5-N6 4°; N8-C9-Si10-C11 109°; C9-Si10-C12-C13 -134°; Si10-C12-C13-C14 178°; hydrogen bond N8-H···O23 1.90 Å    1.26
4          C1-O2-C3-O4 -1°; O2-C3-C5-N6 1°; N8-C9-Si10-C11 -3°; C9-Si10-C12-C13 -53°; Si10-C12-C13-C14 179°                                      1.73
5          C1-O2-C3-O4 0°; O2-C3-C5-N6 -5°; N8-C9-Si10-C11 1°; C9-Si10-C12-C13 -52°; Si10-C12-C13-C14 179°                                       2.33

COC(=O)c1nnc(C#Cc2nnsn2)s1

conformer  shape                              relative energy (kcal/mol)
1          C1-O2-C3-O4 0°; O2-C3-C5-N6 -1°    0.00
2          C1-O2-C3-O4 0°; O2-C3-C5-N6 180°   0.44
3          C1-O2-C3-O4 0°; O2-C3-C5-N6 -179°  0.64
4          C1-O2-C3-O4 176°; O2-C3-C5-N6 -8°  5.92
5          C1-O2-C3-O4 -176°; O2-C3-C5-N6 7°  6.02

COC(=O)c1nnc(C(=O)OC)o1

conformer  shape                                                                      relative energy (kcal/mol)
1          C1-O2-C3-O4 0°; O2-C3-C5-N6 1°; N7-C8-C9-O10 179°; C8-C9-O11-C12 180°      0.00
2          C1-O2-C3-O4 0°; O2-C3-C5-N6 -180°; N7-C8-C9-O10 -180°; C8-C9-O11-C12 180°  0.59
3          C1-O2-C3-O4 0°; O2-C3-C5-N6 -179°; N7-C8-C9-O10 0°; C8-C9-O11-C12 -179°    1.46
4          C1-O2-C3-O4 0°; O2-C3-C5-N6 1°; N7-C8-C9-O10 166°; C8-C9-O11-C12 -5°       6.89